Bond dissociation enthalpies (computed, gas phase, 298.15 K, ±0.02 eV)

CC(=O)NC1CCC(c2ccc(F)cc2)C1:

bond	radicals formed	bond dissociation enthalpy (eV)
C-F	CC(=O)NC1CCC(c2cc[c]cc2)C1 + [F]	5.478
C-H	CC(=O)NC1CCC(c2c[c]c(F)cc2)C1 + [H]	4.977
C-H	CC(=O)NC1CCC(c2[c]cc(F)cc2)C1 + [H]	4.856
N-H	CC(=O)[N]C1CCC(c2ccc(F)cc2)C1 + [H]	4.599
C-C	CC(=O)NC1C[CH]CC1 + Fc1cc[c]cc1	4.321
C-H	[CH2]C(=O)NC1CCC(c2ccc(F)cc2)C1 + [H]	4.268
C-H	CC(=O)NC1[CH]CC(c2ccc(F)cc2)C1 + [H]	4.189
C-H	CC(=O)NC1[CH]C(c2ccc(F)cc2)CC1 + [H]	4.182
C-H	CC(=O)NC1C[CH]C(c2ccc(F)cc2)C1 + [H]	4.176
C-N	C[C]=O + [NH]C1CCC(c2ccc(F)cc2)C1	4.143
C-N	CC([NH])=O + Fc1ccc(C2C[CH]CC2)cc1	4.034
C-H	CC(=O)N[C]1CCC(c2ccc(F)cc2)C1 + [H]	3.983
C-C	[CH3] + O=[C]NC1CCC(c2ccc(F)cc2)C1	3.818
C-H	CC(=O)NC1CC[C](c2ccc(F)cc2)C1 + [H]	3.608

C=CC=CC(=O)c1ccc(C#N)cc1:

bond	radicals formed	bond dissociation enthalpy (eV)
C-C	C=CC=CC(=O)c1cc[c]cc1 + [C]#N	5.766
C-C	[CH]=C + [CH]=CC(=O)c1ccc(C#N)cc1	5.104
C-H	C=CC=CC(=O)c1c[c]c(C#N)cc1 + [H]	4.962
C-H	[CH]=CC=CC(=O)c1ccc(C#N)cc1 + [H]	4.865
C-H	C=CC=CC(=O)c1[c]cc(C#N)cc1 + [H]	4.837
C-H	C=CC=[C]C(=O)c1ccc(C#N)cc1 + [H]	4.728
C-H	C=C[C]=CC(=O)c1ccc(C#N)cc1 + [H]	4.501
C-C	[CH]=CC=C + N#Cc1ccc([C]=O)cc1	4.254
C-H	C=[C]C=CC(=O)c1ccc(C#N)cc1 + [H]	4.190
C-C	C=CC=C[C]=O + N#Cc1cc[c]cc1	4.179

COC(=O)c1ccncc1C(C)C:

bond	radicals formed	bond dissociation enthalpy (eV)
C-H	COC(=O)c1[c]cncc1C(C)C + [H]	4.923
C-H	COC(=O)c1c[c]ncc1C(C)C + [H]	4.681
C-H	COC(=O)c1ccn[c]c1C(C)C + [H]	4.594
C-C	CO[C]=O + CC(C)c1[c]ccnc1	4.438
C-H	[CH2]C(C)c1cnccc1C(=O)OC + [H]	4.385
C-C	COC(=O)c1[c]cncc1 + C[CH]C	4.329
C-H	[CH2]OC(=O)c1ccncc1C(C)C + [H]	4.310
C-O	C[O] + CC(C)c1cnccc1[C]=O	4.299
C-H	COC(=O)c1ccncc1[C](C)C + [H]	3.848
C-O	[CH3] + CC(C)c1cnccc1C([O])=O	3.785
C-C	C[CH]c1cnccc1C(=O)OC + [CH3]	3.291

COCC(=O)CC(=O)N=[N+]=[N-]:

bond	radicals formed	bond dissociation enthalpy (eV)
C-H	[CH2]OCC(=O)CC(=O)N=[N+]=[N-] + [H]	4.218
C-H	COCC(=O)[CH]C(=O)N=[N+]=[N-] + [H]	4.088
C-H	CO[CH]C(=O)CC(=O)N=[N+]=[N-] + [H]	3.671
C-O	[CH3] + [N-]=[N+]=NC(=O)CC(=O)C[O]	3.635
C-C	[CH2]C(=O)COC + [N-]=[N+]=N[C]=O	3.584
C-C	[CH2]OC + [N-]=[N+]=NC(=O)C[C]=O	3.533
C-O	C[O] + [CH2]C(=O)CC(=O)N=[N+]=[N-]	3.458
C-C	COC[C]=O + [CH2]C(=O)N=[N+]=[N-]	3.403
C-N	COCC(=O)C[C]=O + [N]=[N+]=[N-]	3.392

CS(=O)C(CC=O)CCc1ccccc1:

bond	radicals formed	bond dissociation enthalpy (eV)
C-H	CS(=O)C(CC=O)CCc1cc[c]cc1 + [H]	4.896
C-H	CS(=O)C(CC=O)CCc1[c]cccc1 + [H]	4.894
C-H	CS(=O)C(CC=O)CCc1c[c]ccc1 + [H]	4.884
C-C	[CH2]CC(CC=O)S(C)=O + [c]1ccccc1	4.489
C-H	[CH2]S(=O)C(CC=O)CCc1ccccc1 + [H]	4.328
C-H	CS(=O)C([CH]Cc1ccccc1)CC=O + [H]	4.202
C-H	CS(=O)[C](CC=O)CCc1ccccc1 + [H]	4.119
C-H	CS(=O)C(C[C]=O)CCc1ccccc1 + [H]	3.880
C-C	CS(=O)[CH]CC=O + [CH2]Cc1ccccc1	3.822
C-H	CS(=O)C([CH]C=O)CCc1ccccc1 + [H]	3.813
C-H	CS(=O)C(C[CH]c1ccccc1)CC=O + [H]	3.792
C-C	[CH2]C(CCc1ccccc1)S(C)=O + [CH]=O	3.548
C-C	CS(=O)[CH]CCc1ccccc1 + [CH2]C=O	3.441
C-C	[CH2]C(CC=O)S(C)=O + [CH2]c1ccccc1	3.291
C-S	[CH3] + O=CCC(CCc1ccccc1)[S]=O	2.344
C-S	C[S]=O + O=CC[CH]CCc1ccccc1	2.332

O=C1OC(c2ccccc2)CC1Br:

bond	radicals formed	bond dissociation enthalpy (eV)
C-H	O=C1OC(c2cc[c]cc2)CC1Br + [H]	4.905
C-H	O=C1OC(c2c[c]ccc2)CC1Br + [H]	4.895
C-H	O=C1OC(c2[c]cccc2)CC1Br + [H]	4.894
C-C	O=C1O[CH]CC1Br + [c]1ccccc1	4.454
C-H	O=C1OC(c2ccccc2)[CH]C1Br + [H]	4.219
C-H	O=C1OC(c2ccccc2)C[C]1Br + [H]	4.019
C-H	O=C1O[C](c2ccccc2)CC1Br + [H]	3.725
C-Br	O=C1[CH]CC(c2ccccc2)O1 + [Br]	2.734